Bond strengths (computed, isolated molecules, 298.15 K, ±2 kJ/mol):

[O-][N+]#Cc1ccncc1

bond  radicals formed             bond dissociation enthalpy (kJ/mol)
C-H   [O-][N+]#Cc1[c]cncc1 + [H]  480.6
C-C   [C]#[N+][O-] + [c]1ccncc1   454.2
C-H   [O-][N+]#Cc1c[c]ncc1 + [H]  451.7

CSCCCS(C)(=O)=O

bond  radicals formed             bond dissociation enthalpy (kJ/mol)
C-H   [CH2]S(=O)(=O)CCCSC + [H]   438.1
C-H   CSCC[CH]S(C)(=O)=O + [H]    420.9
C-H   CSC[CH]CS(C)(=O)=O + [H]    408.3
C-H   [CH2]SCCCS(C)(=O)=O + [H]   393.6
C-H   CS[CH]CCS(C)(=O)=O + [H]    389.7
C-C   [CH2]CSC + [CH2]S(C)(=O)=O  387.1
C-C   [CH2]SC + [CH2]CS(C)(=O)=O  341.5
C-S   C[S] + [CH2]CCS(C)(=O)=O    309.0
C-S   [CH3] + CS(=O)(=O)CCC[S]    308.6
C-S   [CH2]CCSC + C[S](=O)=O      305.4
C-S   CSCCC[S](=O)=O + [CH3]      296.4

NC(=O)C1CC(N)CO1

bond  radicals formed            bond dissociation enthalpy (kJ/mol)
N-H   [NH]C(=O)C1CC(N)CO1 + [H]  479.3
C-N   [NH2] + NC1COC([C]=O)C1    428.4
N-H   [NH]C1COC(C(N)=O)C1 + [H]  423.3
C-H   NC(=O)C1[CH]C(N)CO1 + [H]  416.8
C-H   NC(=O)C1CC(N)[CH]O1 + [H]  399.7
C-H   N[C]1COC(C(N)=O)C1 + [H]   389.9
C-H   NC(=O)[C]1CC(N)CO1 + [H]   361.2
C-N   NC(=O)C1C[CH]CO1 + [NH2]   359.5
C-C   N[C]=O + NC1C[CH]OC1       354.5